Conformers (calculated, gas phase, atoms numbered as in the SMILES, hydrogens last, from a machine-learned potential, ±0.4 kJ/mol):

CP(C)COC(=O)OCC1CCC1

conformer: shape, energy above the lowest (kJ/mol)
- 1: C1-P2-C4-O5 51°; P2-C4-O5-C6 180°; C4-O5-C6-O7 0°; O5-C6-O8-C9 -180°; C6-O8-C9-C10 179°, 0.00
- 2: C1-P2-C4-O5 51°; P2-C4-O5-C6 -180°; C4-O5-C6-O7 0°; O5-C6-O8-C9 180°; C6-O8-C9-C10 -179°, 0.58
- 3: C1-P2-C4-O5 50°; P2-C4-O5-C6 178°; C4-O5-C6-O7 -1°; O5-C6-O8-C9 178°; C6-O8-C9-C10 -100°, 1.03
- 4: C1-P2-C4-O5 -52°; P2-C4-O5-C6 179°; C4-O5-C6-O7 -1°; O5-C6-O8-C9 177°; C6-O8-C9-C10 -96°, 1.10
- 5: C1-P2-C4-O5 -173°; P2-C4-O5-C6 -176°; C4-O5-C6-O7 2°; O5-C6-O8-C9 -178°; C6-O8-C9-C10 82°, 6.33

C[S@@](=O)[C@H]1OCOO1

- 1: C1-S2-C4-O5 60°, 0.00
- 2: C1-S2-C4-O5 -168°, 5.50
- 3: C1-S2-C4-O5 61°, 9.63
- 4: C1-S2-C4-O5 -42°, 12.09

Clc1ccc(-c2ccc(C3CCC3)[nH]2)cc1

- 1: C4-C5-C6-C7 26°; C8-C9-C10-C11 133°, 0.00
- 2: C4-C5-C6-C7 -22°; C8-C9-C10-C11 -100°, 0.94
- 3: C4-C5-C6-C7 153°; C8-C9-C10-C11 50°, 2.15
- 4: C4-C5-C6-C7 27°; C8-C9-C10-C11 113°, 4.18
- 5: C4-C5-C6-C7 155°; C8-C9-C10-C11 -7°, 4.23

CNc1cnnc(Cc2nncc(S(N)(=O)=O)n2)c1

- 1: C1-N2-C3-C4 170°; N6-C7-C8-C9 -127°; C7-C8-C9-N10 104°; C12-C13-S14-N15 117°; C13-S14-N15-H28 -117°, 0.00
- 2: C1-N2-C3-C4 170°; N6-C7-C8-C9 112°; C7-C8-C9-N10 83°; C12-C13-S14-N15 -127°; C13-S14-N15-H28 -100°, 0.65
- 3: C1-N2-C3-C4 -170°; N6-C7-C8-C9 120°; C7-C8-C9-N10 90°; C12-C13-S14-N15 132°; C13-S14-N15-H28 -121°, 1.92
- 4: C1-N2-C3-C4 -169°; N6-C7-C8-C9 121°; C7-C8-C9-N10 95°; C12-C13-S14-N15 134°; C13-S14-N15-H28 -121°, 1.95
- 5: C1-N2-C3-C4 -169°; N6-C7-C8-C9 125°; C7-C8-C9-N10 100°; C12-C13-S14-N15 135°; C13-S14-N15-H28 -122°, 2.03

CCCC(=O)OCS(C)(=O)=O

- 1: C1-C2-C3-C4 -67°; C2-C3-C4-O5 -35°; C3-C4-O6-C7 -178°; C4-O6-C7-S8 76°; O6-C7-S8-C9 -108°, 0.00
- 2: C1-C2-C3-C4 179°; C2-C3-C4-O5 -5°; C3-C4-O6-C7 177°; C4-O6-C7-S8 93°; O6-C7-S8-C9 -77°, 1.15
- 3: C1-C2-C3-C4 -59°; C2-C3-C4-O5 120°; C3-C4-O6-C7 178°; C4-O6-C7-S8 93°; O6-C7-S8-C9 -76°, 2.74
- 4: C1-C2-C3-C4 -179°; C2-C3-C4-O5 95°; C3-C4-O6-C7 175°; C4-O6-C7-S8 93°; O6-C7-S8-C9 -76°, 3.37
- 5: C1-C2-C3-C4 -178°; C2-C3-C4-O5 105°; C3-C4-O6-C7 -179°; C4-O6-C7-S8 77°; O6-C7-S8-C9 -105°, 3.79

CC(C)(C)[C@@H]1CCC[C@H]2CCN[C@@H]21

- 1: C1-C2-C5-C6 -40°; C2 on C5 axial; C10 on C9 equatorial; N12 on C13 equatorial, 0.00
- 2: C1-C2-C5-C6 -47°, 14.14
- 3: C1-C2-C5-C6 -177°, 22.07